Torsional profiles, computed (gas phase, the rest relaxed at each angle, atoms numbered as in the SMILES, hydrogens last, machine-learned potential, ±0.1 kcal/mol)

COC[C@@H](C)F

O2-C3-C4-C5 angle (degrees): torsional energy (kcal/mol)
-150: 3.4
-120: 6.0
-90: 4.7
-60: 2.2
-30: 3.0
0: 4.6
30: 2.3
60: 0.6
90: 1.5
120: 2.3
150: 0.5
180: 0.2

CO[C@@H]1NC(=O)NC1=O

C1-O2-C3-N4 angle (degrees): torsional energy (kcal/mol)
-150: 0.7
-120: 2.4
-90: 2.1
-60: 2.1
-30: 4.7
0: 5.8
30: 2.7
60: 0.0
90: 1.8
120: 4.2
150: 3.1
180: 0.4

Fc1ccc(C[P@@H][SiH3])cc1

C5-C6-P7-Si8 angle (degrees): torsional energy (kcal/mol)
-150: 0.9
-120: 2.1
-90: 1.8
-60: 0.4
-30: 0.1
0: 1.8
30: 1.6
60: 0.2
90: 0.8
120: 2.6
150: 2.6
180: 1.0